## Computed conformers (isolated molecules, atoms numbered as in the SMILES, hydrogens last, ±0.004 eV)

### Cl[C@H]1C[C@H]2CCC[C@@H]1C2

conformer: shape, ΔE (eV)
1: C3 on C4 axial; C2 on C8 axial, 0.000
2: differs in other angles, 0.239

### Cl[C@H]1C[C@@H]2CCC[C@H]1C2

1: C3 on C4 axial; C2 on C8 axial, 0.000
2: differs in other angles, 0.236

### [O-]/[O+]=C/C1CCC1

1: O2-C3-C4-C5 129°, 0.000
2: O2-C3-C4-C5 -3°, 0.019

### C#CC[C@H](C)c1cnnc(NCP(C)C)c1OC(F)(F)F

1: C2-C3-C4-C5 -176°; C3-C4-C6-C7 63°; N9-C10-N11-C12 3°; C10-N11-C12-P13 97°; N11-C12-P13-C14 54°, 0.000
2: C2-C3-C4-C5 -64°; C3-C4-C6-C7 64°; N9-C10-N11-C12 -4°; C10-N11-C12-P13 -96°; N11-C12-P13-C14 46°, 0.004
3: C2-C3-C4-C5 -62°; C3-C4-C6-C7 65°; N9-C10-N11-C12 9°; C10-N11-C12-P13 -174°; N11-C12-P13-C14 -180°, 0.046
4: C2-C3-C4-C5 178°; C3-C4-C6-C7 46°; N9-C10-N11-C12 -11°; C10-N11-C12-P13 175°; N11-C12-P13-C14 -80°, 0.086
5: C2-C3-C4-C5 -65°; C3-C4-C6-C7 -124°; N9-C10-N11-C12 9°; C10-N11-C12-P13 -177°; N11-C12-P13-C14 179°, 0.137

### FCOCOCCl

1: F1-C2-O3-C4 -74°; C2-O3-C4-O5 -73°; O3-C4-O5-C6 -67°; C4-O5-C6-Cl7 -73°, 0.000
2: F1-C2-O3-C4 -73°; C2-O3-C4-O5 -69°; O3-C4-O5-C6 -64°; C4-O5-C6-Cl7 94°, 0.055
3: F1-C2-O3-C4 -73°; C2-O3-C4-O5 -75°; O3-C4-O5-C6 176°; C4-O5-C6-Cl7 -73°, 0.107
4: F1-C2-O3-C4 -71°; C2-O3-C4-O5 -168°; O3-C4-O5-C6 -70°; C4-O5-C6-Cl7 -73°, 0.109
5: F1-C2-O3-C4 -74°; C2-O3-C4-O5 -72°; O3-C4-O5-C6 -69°; C4-O5-C6-Cl7 -178°, 0.157

### C1CC[C@]23CCNC[C@H]2CCN[C@@H]3C1

1: C5 on C4 equatorial; C9 on C4 axial; N12 on C13 equatorial; C3 on C4 axial; C13 on C4 equatorial; C10 on C9 axial; C3 on C4 equatorial; C5 on C4 axial; C8 on C9 equatorial; C14 on C13 axial, 0.000
2: differs in other angles, 0.150
3: differs in other angles, 0.179
4: differs in other angles, 0.255